Distorted molecules: computed positions (Å) and forces (eV/Å, ±0.009); atoms in the order of the SMILES, hydrogens last

## CC(=O)O[C@@H]1C[C@H]1/C=C\C(F)(F)F

Energy above the relaxed shape: 0.264 eV

atom x y z Fx Fy Fz
C1 -2.925 -1.288 -2.034 -0.003 -0.004 0.030
C2 -1.812 -1.341 -1.033 -0.006 0.017 -0.023
O3 -0.866 -2.080 -1.063 -0.001 -0.010 0.010
O4 -2.007 -0.426 -0.050 -0.027 -0.012 0.002
C5 -0.993 -0.399 0.926 -0.065 0.064 -0.045
C6 -0.917 0.841 1.726 -0.089 0.040 -0.013
C7 0.163 0.534 0.694 0.497 -0.727 0.932
C8 1.478 0.053 1.245 0.951 3.831 -5.114
C9 2.700 0.393 0.716 -1.298 -0.952 1.314
C10 3.065 1.260 -0.438 -0.193 0.020 0.006
F11 3.932 2.211 -0.054 -0.030 -0.052 0.017
F12 2.033 1.885 -1.012 0.005 0.010 -0.016
F13 3.679 0.552 -1.397 -0.028 -0.002 0.055
H14 -3.871 -1.498 -1.537 0.010 0.003 -0.012
H15 -2.990 -0.288 -2.457 0.000 -0.005 -0.003
H16 -2.741 -2.017 -2.814 -0.004 0.002 -0.006
H17 -0.792 -1.357 1.380 -0.015 -0.020 -0.006
H18 -1.606 1.631 1.472 -0.007 -0.019 0.018
H19 -0.659 0.757 2.771 -0.013 0.022 -0.016
H20 0.108 1.111 -0.213 0.242 -0.046 0.033
H21 1.450 -0.551 2.040 -0.073 -2.214 2.914
H22 3.567 -0.033 1.201 0.147 0.052 -0.075

## FC(F)(F)CC(=S)CCl

Energy above the relaxed shape: 0.957 eV

atom x y z Fx Fy Fz
F1 1.577 -1.962 -1.050 4.817 -4.727 -0.878
C2 0.865 -0.972 -1.073 -5.458 1.916 4.434
F3 1.050 -0.178 -2.026 0.922 1.871 -3.134
F4 -0.403 -1.501 -1.179 -0.648 0.478 -0.648
C5 0.920 -0.299 0.282 -0.494 0.397 1.518
C6 0.049 0.924 0.495 0.475 2.375 -0.499
S7 0.692 2.512 0.636 -0.968 -2.856 -0.167
C8 -1.473 0.782 0.462 0.810 0.900 2.344
Cl9 -1.985 -0.447 1.716 0.138 0.376 -0.313
H10 0.645 -1.042 1.054 -0.217 0.103 -0.613
H11 1.935 -0.078 0.533 0.728 0.504 -0.215
H12 -1.932 1.757 0.771 0.355 -1.105 -0.604
H13 -1.811 0.376 -0.446 -0.459 -0.230 -1.226